## Tautomeric equilibria (computed, gas phase, 298.15 K, ±0.2 to 0.6 kcal/mol)

tautomer A: tautomer B; ΔH (A to B) (kcal/mol); ΔG (A to B) (kcal/mol)
NNC(N)=O: NN=C(N)O; 11.8; 11.8
NNC(N)=O: N=C(O)NN; 15.2; 15.6
N#CN1CC(O)CC1=O: N#CN1CC(O)C=C1O; 20.8; 20.7
CSC(N)NC(=O)c1ccccc1: CSC(N)N=C(O)c1ccccc1; 9.3; 10.0